## Geometry and vibrations of NC(=O)[C@@H]1CC[C@@H]2NCCC[C@H]21, C9H16N2O, calculated (isolated molecules, Å, at the energy minimum)

28
C9H16N2O
N 1.1233 -2.8019 -1.6667
C 1.2404 -1.4536 -1.8117
O 2.2525 -0.9390 -2.2477
C 0.0449 -0.6487 -1.3498
C -0.2257 0.5993 -2.2253
C -0.4762 1.7697 -1.2456
C -0.7162 1.0800 0.0865
N -0.5017 1.8795 1.2768
C -0.7454 1.0699 2.4711
C 0.2234 -0.1059 2.5197
C 0.1228 -0.9670 1.2583
C 0.2814 -0.0671 0.0489
H 0.3089 -3.2172 -1.2599
H 1.9213 -3.3748 -1.8710
H -0.8395 -1.2916 -1.3181
H 0.6390 0.7920 -2.8555
H -1.0834 0.4289 -2.8738
H -1.3040 2.4062 -1.5561
H 0.4140 2.3927 -1.1534
H -1.7289 0.6336 0.0821
H -1.1178 2.6823 1.2765
H -0.6129 1.6997 3.3501
H -1.7752 0.6785 2.4919
H 1.2394 0.2834 2.6081
H 0.0199 -0.7046 3.4086
H 0.8758 -1.7575 1.2733
H -0.8601 -1.4503 1.2214
H 1.2799 0.3835 0.0613

Frequencies (harmonic, cm-1): 29, 52, 108, 120, 152, 193, 258, 333, 344, 361, 382, 428, 494, 507, 568, 597, 619, 626, 752, 779, 806, 855, 876, 892, 934, 935, 970, 981, 1008, 1056, 1073, 1085, 1096, 1114, 1131, 1152, 1172, 1193, 1210, 1228, 1240, 1274, 1284, 1297, 1307, 1325, 1333, 1341, 1358, 1378, 1381, 1406, 1425, 1435, 1479, 1486, 1493, 1497, 1509, 1515, 1625, 1764, 2882, 2932, 3003, 3020, 3035, 3041, 3055, 3070, 3072, 3086, 3092, 3103, 3131, 3520, 3610, 3753
Zero-point energy: 658.1 kJ/mol
Entropy at 298.15 K (vibrations below 60 cm^-1 counted as 60): 439.6 J/(mol K)
Rotational constants (GHz): 1.575, 0.693, 0.537